Computed vibrations (isolated molecules, harmonic)

**Cc1nnn(C(C)(C)C)c1C, C8H15N3**

Frequencies (harmonic, cm-1): 31, 52, 92, 183, 187, 219, 242, 249, 278, 287, 300, 310, 346, 376, 395, 466, 527, 570, 676, 687, 713, 747, 849, 945, 951, 971, 975, 1016, 1050, 1055, 1060, 1076, 1116, 1162, 1221, 1269, 1276, 1290, 1312, 1362, 1405, 1409, 1418, 1424, 1436, 1475, 1480, 1490, 1491, 1495, 1496, 1502, 1509, 1511, 1526, 1530, 1626, 3041, 3043, 3048, 3050, 3055, 3103, 3115, 3124, 3125, 3129, 3133, 3134, 3142, 3151, 3159
Zero-point energy: 142.5 kcal/mol
Entropy at 298.15 K (vibrations below 60 cm^-1 counted as 60): 448.4 J/(mol K)
Rotational constants (GHz): 1.982, 0.852, 0.691

**CC(=O)Oc1cccc(C(=O)OCC2CC2)c1, C13H14O4**

Frequencies (harmonic, cm-1): 20, 29, 41, 58, 66, 77, 89, 119, 159, 170, 243, 249, 276, 294, 341, 392, 411, 440, 472, 526, 546, 551, 599, 661, 690, 718, 766, 778, 806, 818, 826, 851, 867, 922, 936, 938, 945, 966, 999, 1015, 1020, 1032, 1036, 1055, 1070, 1079, 1108, 1122, 1147, 1182, 1204, 1217, 1225, 1230, 1250, 1301, 1314, 1328, 1343, 1384, 1409, 1443, 1477, 1480, 1483, 1488, 1493, 1520, 1522, 1636, 1659, 1772, 1824, 3068, 3075, 3133, 3144, 3146, 3151, 3185, 3195, 3198, 3220, 3224, 3228, 3233, 3246
Zero-point energy: 155.8 kcal/mol
Entropy at 298.15 K (vibrations below 60 cm^-1 counted as 60): 548.6 J/(mol K)
Rotational constants (GHz): 1.209, 0.180, 0.171

**Clc1cscc1Br, C4H2BrClS**

Frequencies (harmonic, cm-1): 142, 161, 230, 282, 391, 454, 467, 623, 678, 714, 802, 870, 882, 952, 1146, 1180, 1374, 1440, 1534, 3264, 3265
Zero-point energy: 29.8 kcal/mol
Entropy at 298.15 K (vibrations below 60 cm^-1 counted as 60): 355.6 J/(mol K)
Rotational constants (GHz): 1.688, 0.935, 0.602

**CO/N=C(\S)n1nnc(Cl)c1[P@](C)CN, C6H11ClN5OPS**

Frequencies (harmonic, cm-1): 30, 54, 62, 72, 74, 95, 123, 157, 166, 183, 194, 217, 241, 253, 276, 291, 304, 323, 333, 369, 406, 430, 469, 487, 559, 601, 644, 682, 704, 708, 718, 787, 861, 884, 905, 909, 967, 1030, 1069, 1104, 1106, 1128, 1144, 1184, 1210, 1230, 1276, 1295, 1327, 1331, 1386, 1444, 1462, 1468, 1470, 1478, 1489, 1491, 1516, 1648, 1661, 2700, 3044, 3044, 3045, 3115, 3126, 3127, 3146, 3166, 3503, 3591
Zero-point energy: 117.4 kcal/mol
Entropy at 298.15 K (vibrations below 60 cm^-1 counted as 60): 562.4 J/(mol K)
Rotational constants (GHz): 0.613, 0.334, 0.243

**CCCC(=O)[C@H](O)F, C5H9FO2**

Frequencies (harmonic, cm-1): 53, 61, 103, 134, 246, 250, 318, 333, 392, 539, 542, 583, 717, 762, 856, 909, 918, 1014, 1068, 1078, 1120, 1163, 1197, 1258, 1318, 1333, 1353, 1377, 1420, 1424, 1458, 1490, 1500, 1510, 1517, 1783, 3021, 3037, 3059, 3064, 3093, 3102, 3116, 3123, 3694
Zero-point energy: 87.8 kcal/mol
Entropy at 298.15 K (vibrations below 60 cm^-1 counted as 60): 395.2 J/(mol K)
Rotational constants (GHz): 4.459, 1.006, 0.877

**C=C/C=C\C(=O)c1ccc(N)cc1, C11H11NO**

Frequencies (harmonic, cm-1): 23, 51, 98, 118, 133, 204, 266, 280, 323, 326, 349, 385, 417, 455, 500, 542, 566, 602, 646, 659, 717, 770, 822, 829, 834, 846, 872, 940, 940, 966, 993, 1000, 1021, 1038, 1044, 1090, 1144, 1158, 1196, 1267, 1273, 1312, 1318, 1334, 1361, 1407, 1466, 1483, 1557, 1621, 1625, 1651, 1669, 1673, 1707, 3140, 3143, 3175, 3176, 3190, 3205, 3209, 3219, 3244, 3579, 3686
Zero-point energy: 121.3 kcal/mol
Entropy at 298.15 K (vibrations below 60 cm^-1 counted as 60): 453.7 J/(mol K)
Rotational constants (GHz): 3.014, 0.326, 0.300